Heats of reaction (calculated, gas phase, 298.15 K, ±0.02 to 0.05 eV)

| reaction | reaction enthalpy (eV) | ΔG (eV) |
| --- | --- | --- |
| C=CCCC=CCCl + methane, C → ethylene, C=C + CCCC=CCCl | 0.211 | 0.181 |
| C=CCCC=CCCl + hydrogen, [H][H] → CCCCC=CCCl | -1.314 | -0.933 |
| C=CCCC=CCCl + 1,3-butadiene, C=CC=C → ClCC=CCCC1CC=CCC1 | -1.712 | -1.046 |
| C=CCCC=CCCl + chlorine, ClCl → C=CCCC=CC(Cl)Cl + hydrogen chloride, Cl | -1.164 | -1.133 |
| C=CCCC=CCCl + chlorine, ClCl → C=CC(Cl)CC=CCCl + hydrogen chloride, Cl | -1.324 | -1.280 |
| C=CCCC=CCCl + water, O → C=CCCC(O)CCCl | -0.494 | 0.019 |
| C=CCCC=CCCl + hydrogen chloride, Cl → CC(Cl)CCC=CCCl | -0.817 | -0.317 |
| C=CCCC=CCCl + water, O → C=CCCCC(O)CCl | -0.511 | -0.004 |
| COCC=CCc1ccccc1 + chlorine, ClCl → COCC=CCc1cccc(Cl)c1 + hydrogen chloride, Cl | -1.287 | -1.254 |
| COCC=CCc1ccccc1 + methane, C → allylbenzene, C=CCc1ccccc1 + CCOC | 0.165 | 0.068 |
| COCC=CCc1ccccc1 + hydrogen bromide, Br → COCCC(Br)Cc1ccccc1 | -0.844 | -0.360 |
| COCC=CCc1ccccc1 + bromine, BrBr → COCC(Br)C(Br)Cc1ccccc1 | -1.357 | -0.828 |
| COCC=CCc1ccccc1 + chlorine, ClCl → COCC=CCc1ccc(Cl)cc1 + hydrogen chloride, Cl | -1.276 | -1.247 |
| COCC=CCc1ccccc1 + water, O → COCC(O)CCc1ccccc1 | -0.578 | -0.071 |
| COCC=CCc1ccccc1 + water, O → COCCC(O)Cc1ccccc1 | -0.557 | -0.028 |
| COCC=CCc1ccccc1 + hydrogen, [H][H] → COCCCCc1ccccc1 | -1.262 | -0.866 |
| CC(=O)Oc1ccc(C(C)C)o1 + nitric acid, O[N+](=O)[O-] → CC(=O)Oc1oc(C(C)C)cc1[N+](=O)[O-] + water, O | -1.217 | -1.145 |
| CC(=O)Oc1ccc(C(C)C)o1 + chlorine, ClCl → CC(=O)Oc1oc(C(C)C)cc1Cl + hydrogen chloride, Cl | -1.107 | -1.098 |
| CC(=O)Oc1ccc(C(C)C)o1 + chlorine, ClCl → CC(=O)Oc1ccc(C(C)(C)Cl)o1 + hydrogen chloride, Cl | -1.346 | -1.303 |
| CC(=O)Oc1ccc(C(C)C)o1 + methane, C → ethane, CC + CCc1ccc(OC(C)=O)o1 | 0.188 | 0.128 |
| CC(=O)Oc1ccc(C(C)C)o1 + chlorine, ClCl → CC(C)c1ccc(OC(=O)CCl)o1 + hydrogen chloride, Cl | -0.957 | -0.928 |
| CC(=O)Oc1ccc(C(C)C)o1 + water, O → acetic acid, CC(=O)O + CC(C)c1ccc(O)o1 | -0.082 | -0.171 |
| CC(=O)Oc1ccc(C(C)C)o1 + chlorine, ClCl → CC(=O)Oc1cc(Cl)c(C(C)C)o1 + hydrogen chloride, Cl | -1.160 | -1.149 |
| CC(=O)Oc1ccc(C(C)C)o1 + nitric acid, O[N+](=O)[O-] → CC(=O)Oc1cc([N+](=O)[O-])c(C(C)C)o1 + water, O | -1.205 | -1.147 |
| CN(C)C(=O)CC(F)F + chlorine, ClCl → CN(C)C(=O)CC(F)(F)Cl + hydrogen chloride, Cl | -1.192 | -1.136 |
| CN(C)C(=O)CC(F)F + methane, C → CCC(=O)N(C)C + FCF | 0.350 | 0.275 |
| CN(C)C(=O)CC(F)F + methane, C → CCC(F)F + N,N-dimethylformamide, CN(C)C=O | 0.177 | 0.104 |
| CN(C)C(=O)CC(F)F + water, O → dimethylamine, CNC + O=C(O)CC(F)F | 0.290 | 0.262 |
| CN(C)C(=O)CC(F)F + chlorine, ClCl → CN(CCl)C(=O)CC(F)F + hydrogen chloride, Cl | -1.332 | -1.278 |
| CN1CCOC(N(C)C)C1 + chlorine, ClCl → CN(C)C1CN(C)C(Cl)CO1 + hydrogen chloride, Cl | -1.516 | -1.497 |
| CN1CCOC(N(C)C)C1 + chlorine, ClCl → CN(C)C1CN(CCl)CCO1 + hydrogen chloride, Cl | -1.473 | -1.455 |
| [N-]=[N+]=NCC[N+](=O)[O-] + 3 hydrogen, [H][H] → [N-]=[N+]=NCCN + 2 water, O | -4.557 | -4.416 |
| [N-]=[N+]=NCC[N+](=O)[O-] + methane, C → CCN=[N+]=[N-] + nitromethane, C[N+](=O)[O-] | 0.108 | -0.019 |
| [N-]=[N+]=NCC[N+](=O)[O-] + chlorine, ClCl → [N-]=[N+]=NC(Cl)C[N+](=O)[O-] + hydrogen chloride, Cl | -1.236 | -1.215 |
| [N-]=[N+]=NCC[N+](=O)[O-] + hydrogen, [H][H] → NCC[N+](=O)[O-] + nitrogen, N#N | -3.390 | -3.475 |
| [N-]=[N+]=NCC[N+](=O)[O-] + chlorine, ClCl → [N-]=[N+]=NCC(Cl)[N+](=O)[O-] + hydrogen chloride, Cl | -1.053 | -1.028 |
| [N-]=[N+]=NCC[N+](=O)[O-] + acetylene, C#C → O=[N+]([O-])CCn1ccnn1 | -2.873 | -2.320 |
| [N-]=[N+]=NCC[N+](=O)[O-] + methane, C → CC[N+](=O)[O-] + methyl azide, CN=[N+]=[N-] | 0.114 | -0.001 |
| C#Cc1cccc(C(=O)NCC(C)=O)c1 + hydrogen, [H][H] → C=Cc1cccc(C(=O)NCC(C)=O)c1 | -1.783 | -1.402 |
| C#Cc1cccc(C(=O)NCC(C)=O)c1 + hydrogen cyanide, C#N → C#Cc1cccc(C(=O)NCC(C)(O)C#N)c1 | -0.526 | 0.045 |
| C#Cc1cccc(C(=O)NCC(C)=O)c1 + chlorine, ClCl → C#Cc1cccc(C(=O)NCC(C)=O)c1Cl + hydrogen chloride, Cl | -1.091 | -1.052 |
| C#Cc1cccc(C(=O)NCC(C)=O)c1 + nitric acid, O[N+](=O)[O-] → C#Cc1cc(C(=O)NCC(C)=O)ccc1[N+](=O)[O-] + water, O | -1.069 | -1.001 |
| C#Cc1cccc(C(=O)NCC(C)=O)c1 + chlorine, ClCl → C#Cc1cccc(C(=O)NC(Cl)C(C)=O)c1 + hydrogen chloride, Cl | -1.228 | -1.185 |
| C#Cc1cccc(C(=O)NCC(C)=O)c1 + nitric acid, O[N+](=O)[O-] → C#Cc1cccc(C(=O)NCC(C)=O)c1[N+](=O)[O-] + water, O | -0.945 | -0.876 |
| C#Cc1cccc(C(=O)NCC(C)=O)c1 + water, O → C#Cc1cccc(C(=O)O)c1 + CC(=O)CN | 0.284 | 0.198 |
| C#Cc1cccc(C(=O)NCC(C)=O)c1 + water, O → C#Cc1cccc(C(=O)NCC(C)(O)O)c1 | -0.305 | 0.265 |
| NC(=O)c1ncn(C(C(N)=O)C(O)B(O)OB(O)O)n1 + nitric acid, O[N+](=O)[O-] → NC(=O)c1nc([N+](=O)[O-])n(C(C(N)=O)C(O)B(O)OB(O)O)n1 + water, O | -0.550 | -0.533 |
| NC(=O)c1ncn(C(C(N)=O)C(O)B(O)OB(O)O)n1 → NC(=O)C(=CB(O)OB(O)O)n1cnc(C(N)=O)n1 + water, O | 0.730 | 0.137 |
| NC(=O)c1ncn(C(C(N)=O)C(O)B(O)OB(O)O)n1 + water, O → ammonia, N + NC(=O)c1ncn(C(C(=O)O)C(O)B(O)OB(O)O)n1 | 0.708 | 0.613 |
| NC(=O)c1ncn(C(C(N)=O)C(O)B(O)OB(O)O)n1 + chlorine, ClCl → NC(=O)c1nc(Cl)n(C(C(N)=O)C(O)B(O)OB(O)O)n1 + hydrogen chloride, Cl | -1.001 | -1.039 |
| NC(=O)c1ncn(C(C(N)=O)C(O)B(O)OB(O)O)n1 + methane, C → acetamide, CC(N)=O + NC(=O)c1ncn(CC(O)B(O)OB(O)O)n1 | 0.472 | 0.223 |
| NC(=O)c1ncn(C(C(N)=O)C(O)B(O)OB(O)O)n1 + water, O → ammonia, N + NC(=O)C(C(O)B(O)OB(O)O)n1cnc(C(=O)O)n1 | 0.558 | 0.490 |
| NC(=O)c1ncn(C(C(N)=O)C(O)B(O)OB(O)O)n1 → NC(=O)c1ncn(C(C(N)=O)C(=O)B(O)OB(O)O)n1 + hydrogen, [H][H] | 1.116 | 0.700 |
| FC(F)(F)CSCCc1ccccc1 + nitric acid, O[N+](=O)[O-] → O=[N+]([O-])c1cccc(CCSCC(F)(F)F)c1 + water, O | -1.262 | -1.186 |
| FC(F)(F)CSCCc1ccccc1 + chlorine, ClCl → FC(F)(F)CSC(Cl)Cc1ccccc1 + hydrogen chloride, Cl | -1.243 | -1.221 |
| FC(F)(F)CSCCc1ccccc1 + nitric acid, O[N+](=O)[O-] → O=[N+]([O-])c1ccccc1CCSCC(F)(F)F + water, O | -1.218 | -1.135 |
| FC(F)(F)CSCCc1ccccc1 + chlorine, ClCl → FC(F)(F)C(Cl)SCCc1ccccc1 + hydrogen chloride, Cl | -1.032 | -0.996 |
| FC(F)(F)CSCCc1ccccc1 + chlorine, ClCl → FC(F)(F)CSCCc1ccc(Cl)cc1 + hydrogen chloride, Cl | -1.263 | -1.233 |
| FC(F)(F)CSCCc1ccccc1 + methane, C → CCSCC(F)(F)F + toluene, Cc1ccccc1 | 0.179 | 0.001 |
| FC(F)(F)CSCCc1ccccc1 + methane, C → CC(F)(F)F + CSCCc1ccccc1 | 0.024 | -0.077 |
| FC(F)(F)CSCCc1ccccc1 + hydrogen peroxide, OO → O=S(CCc1ccccc1)CC(F)(F)F + water, O | -2.088 | -2.036 |
| CS(=O)(=O)CC(=O)OCCc1ccccc1 + methane, C → CCS(C)(=O)=O + O=COCCc1ccccc1 | 0.330 | 0.161 |
| CS(=O)(=O)CC(=O)OCCc1ccccc1 + chlorine, ClCl → O=C(CS(=O)(=O)CCl)OCCc1ccccc1 + hydrogen chloride, Cl | -1.031 | -0.990 |
| CS(=O)(=O)CC(=O)OCCc1ccccc1 + chlorine, ClCl → CS(=O)(=O)CC(=O)OCCc1cccc(Cl)c1 + hydrogen chloride, Cl | -1.287 | -1.250 |
| CS(=O)(=O)CC(=O)OCCc1ccccc1 + nitric acid, O[N+](=O)[O-] → CS(=O)(=O)CC(=O)OCCc1cccc([N+](=O)[O-])c1 + water, O | -1.274 | -1.222 |
| CS(=O)(=O)CC(=O)OCCc1ccccc1 + nitric acid, O[N+](=O)[O-] → CS(=O)(=O)CC(=O)OCCc1ccccc1[N+](=O)[O-] + water, O | -1.239 | -1.167 |
| CS(=O)(=O)CC(=O)OCCc1ccccc1 + chlorine, ClCl → CS(=O)(=O)CC(=O)OC(Cl)Cc1ccccc1 + hydrogen chloride, Cl | -1.222 | -1.190 |
| CS(=O)(=O)CC(=O)OCCc1ccccc1 + chlorine, ClCl → CS(=O)(=O)CC(=O)OCCc1ccc(Cl)cc1 + hydrogen chloride, Cl | -1.273 | -1.263 |
| CS(=O)(=O)CC(=O)OCCc1ccccc1 + methane, C → ethylbenzene, CCc1ccccc1 + COC(=O)CS(C)(=O)=O | 0.306 | 0.124 |
| NC1C=CNC=C1 + hydrogen, [H][H] → NC1C=CNCC1 | -0.927 | -0.524 |
| NC1C=CNC=C1 + water, O → NC1C=CNCC1O | -0.280 | 0.242 |
| NC1C=CNC=C1 + bromine, BrBr → NC1C=CNC(Br)C1Br | -1.101 | -0.583 |
| NC1C=CNC=C1 + hydrogen chloride, Cl → NC1C=CNCC1Cl | -0.396 | 0.091 |
| NC1C=CNC=C1 + water, O → NC1C=CNC(O)C1 | -0.340 | 0.170 |
| NC1C=CNC=C1 + chlorine, ClCl → NC1(Cl)C=CNC=C1 + hydrogen chloride, Cl | -1.637 | -1.626 |
| NC1C=CNC=C1 + hydrogen chloride, Cl → NC1C=CNC(Cl)C1 | -0.519 | -0.034 |
| NC1C=CNC=C1 + hydrogen bromide, Br → NC1C=CNC(Br)C1 | -0.622 | -0.138 |